## Bond lengths and angles of C(=N\c1cnn[nH]1)/[C@H]1CSC[C@@H]1Sc1nnc[nH]1, computed (gas phase, atoms numbered as in the SMILES, hydrogens last)

| bond | length (Å) |
| --- | --- |
| C1=N2 | 1.276 |
| N2-C3 | 1.391 |
| C3:C4 | 1.374 |
| C4:N5 | 1.358 |
| N5:N6 | 1.305 |
| N6:N7 | 1.342 |
| C1-C8 | 1.493 |
| C8-C9 | 1.529 |
| C9-S10 | 1.822 |
| S10-C11 | 1.819 |
| C11-C12 | 1.524 |
| C12-S13 | 1.815 |
| S13-C14 | 1.739 |
| C14:N15 | 1.309 |
| N15:N16 | 1.389 |
| N16:C17 | 1.303 |
| C17:N18 | 1.363 |
| N7:C3 | 1.359 |
| C12-C8 | 1.535 |
| N18:C14 | 1.363 |

| angle | value (degrees) |
| --- | --- |
| N2-C1-C8 | 120.6 |
| C1-N2-C3 | 118.5 |
| N2-C3-C4 | 129.7 |
| N2-C3-N7 | 126.6 |
| C4-C3-N7 | 103.8 |
| C3-C4-N5 | 108.8 |
| C4-N5-N6 | 109.0 |
| N5-N6-N7 | 107.5 |
| N6-N7-C3 | 111.0 |
| C1-C8-C9 | 110.9 |
| C1-C8-C12 | 114.0 |
| C9-C8-C12 | 104.4 |
| C8-C9-S10 | 106.7 |
| C9-S10-C11 | 94.0 |